**Enthalpies of isomers (computed, isolated molecules, 298.15 K)**

**C12H13FO2 (±0.2 kcal/mol)**

isomer: enthalpy above the lowest of these (kcal/mol)
C=C[C@@H](O/C=C/F)c1ccc(OC)cc1: 0.8
C=C[C@@H](O/C=C\F)c1ccc(OC)cc1: 0.0

**C9H6N4 (±0.6 kcal/mol)**

C(#Cn1cccn1)c1cccnn1: 100.3
N#Cc1ccc(/C=C\N=[N+]=[N-])cc1: 63.7
C(#Cc1nnc[nH]1)c1cccnc1: 62.0
N#Cc1ccc(-n2ccnn2)cc1: 40.4
c1cnc2c(c1)[nH]c1ccnnc12: 30.3
c1cnc2c(c1)cnc1cn[nH]c12: 15.4
c1cc2ncc3nc[nH]c3c2cn1: 2.5
c1cnc2c(c1)cnc1nc[nH]c12: 0.0

**C12H18N2O2S (±0.7 kcal/mol)**

CS(=O)(=O)c1ccnc(CCC[C@@H]2CCN2)c1: 26.5
C[C@@H]1CCCC[C@@H](S(=O)(=O)c2cnccn2)C1: 11.3
O=S(=O)(Nc1cccnc1)C1CCCCCC1: 0.0

**C8H15NO2S (±0.2 kcal/mol)**

NS(=O)(=O)[C@]12CCC[C@@H]1CCC2: 13.7
NS(=O)(=O)[C@]12CCC[C@H]1CCC2: 0.0

**C7H9ClN2O3 (±0.2 kcal/mol)**

N#C[C@@H]1CC[C@H](Cl)[C@H](OC(=O)O)N1: 4.3
N#C[C@@H]1CC[C@@H](Cl)[C@H](OC(=O)O)N1: 4.0
N#C[C@@H]1CC[C@H](Cl)[C@@H](OC(=O)O)N1: 1.4
N#C[C@@H]1CC[C@@H](Cl)[C@@H](OC(=O)O)N1: 0.0

**C6H12OS (±0.18 kcal/mol)**

CO[C@@H]1CC[C@@H](S)C1: 0.1
CO[C@@H]1CC[C@H](S)C1: 0.0

**C16H23N3O (±0.9 kcal/mol)**

O=C(c1ccnnc1)[C@@H]1CNCC[C@H]2CCCC[C@@H]2C1: 49.0
C[C@@H]1Cc2cnncc2[C@H]1O[C@@H]1CCC[C@@H]2NCC[C@H]21: 48.1
COc1ccc([C@@](C)(CCn2cnnc2)C(C)C)cc1: 39.7
CC(=O)N[C@@H]1C[C@H]1NCc1cccc2c1CCNCC2: 35.5
CO[C@@]12CCC[C@@H](/N=C/c3cncnc3C)[C@@H]1CCC2: 30.6
O=C(N[C@@H]1CCc2cn[nH]c2C1)[C@H]1CCC[C@@H]2CC[C@@H]21: 23.9
O=C(Nc1cccnc1)[C@@]12CCC[C@H]1CCCCNC2: 14.0
Cc1cc(C(=O)N[C@@H]2CC[C@H]3CCCC[C@@H]3C2)cnn1: 13.2
O=C(Nc1cccnc1)N[C@@H]1CC[C@H]2CCC[C@H]2CC1: 0.0

**C11H22N2 (±0.2 kcal/mol)**

CC(C)[C@@H]1CCN[C@H]2CCCN[C@@H]21: 9.2
CC(C)[C@@H]1CCN[C@@H]2CCCN[C@@H]21: 7.9
CC(C)[C@@H]1CCN[C@H]2CCCN[C@H]21: 3.2
CC(C)[C@@H]1CCN[C@@H]2CCCN[C@H]21: 0.0